## Tautomers, computed (isolated molecules, 298.15 K, ±0.4 to 0.9 kcal/mol)

| tautomer A | tautomer B | ΔH (A to B) (kcal/mol) | ΔG (A to B) (kcal/mol) |
| --- | --- | --- | --- |
| c1ccc2n[nH]cc2c1 | c1ccc2[nH]ncc2c1 | -4.5 | -4.6 |
| c1ccc2n[nH]nc2c1 | c1ccc2[nH]nnc2c1 | -0.3 | -0.9 |
| c1ccc2nc3c(cc2c1)CCCN3 | C1=C2CCCN=C2Nc2ccccc21 | 7.7 | 7.7 |
| c1ccc2oc(NCc3cnoc3)nc2c1 | c1ccc2oc(=NCc3cnoc3)[nH]c2c1 | 8.1 | 7.6 |
| c1cnc(CC2(CCCc3cnncn3)CCCS2)nn1 | C1=NNC=NC1=CCCC1(Cc2nccnn2)CCCS1 | 7.5 | 7.4 |
| c1cnc(CC2(CCCc3cnncn3)CCCS2)nn1 | C1=NN=CC(=CCCC2(C=C3N=CC=NN3)CCCS2)N1 | 27.7 | 27.1 |
| c1cnc(CC2(CCCc3cnncn3)CCCS2)nn1 | C1=NN=CC(=CCCC2(Cc3nccnn3)CCCS2)N1 | 11.4 | 11.1 |
| c1cnc(CC2(CCCc3cnncn3)CCCS2)nn1 | C1=CNC(=CC2(CCCc3cnncn3)CCCS2)N=N1 | 23.8 | 22.6 |
| c1cnc(CCCc2ncco2)cn1 | C1=COC(=CCCc2cnccn2)N1 | 22.5 | 22.9 |
| c1cnc(CCCc2ncco2)cn1 | C1=CNC(=CCC=C2NC=CO2)C=N1 | 44.1 | 43.8 |
| c1cnc(CCCc2ncco2)cn1 | C1=CNC(=CCCc2ncco2)C=N1 | 17.0 | 17.2 |
| c1cnc2[nH]ccc2c1 | c1c[nH]c2nccc-2c1 | 12.9 | 13.0 |
| c1cnc2[nH]cnc2c1 | c1c[nH]c2ncnc-2c1 | 9.9 | 10.0 |
| c1cnc2[nH]cnc2c1 | c1cnc2nc[nH]c2c1 | 3.8 | 3.7 |